## Computed geometry (gas phase, Å, at the energy minimum)

### CC(C)(C)[C@H]1C=CCC[C@@H]1c1ccncc1, C15H21N

Rotational constants (GHz): 0.892, 0.369, 0.327

37
CC(C)(C)[C@H]1C=CCC[C@@H]1c1ccncc1 C15H21N
C -0.501 -0.309 -0.475
H -0.533 0.046 -5.123
H -2.221 1.025 2.982
H -0.250 2.524 3.318
C -1.695 0.415 2.247
H 0.113 -3.592 0.494
C 0.398 -2.606 0.124
H -1.487 -1.802 0.723
C -0.843 -1.775 -0.156
H -1.409 -2.197 -0.988
H 0.631 1.006 3.440
H 0.974 1.101 0.176
C 0.051 -0.064 -4.218
C 0.310 0.370 0.654
H 2.219 -0.422 -1.132
C 1.562 -0.318 -1.986
H -1.757 3.022 1.527
H -1.450 0.218 -0.585
H -1.312 -0.472 2.754
C -1.143 2.415 0.859
C -0.560 1.224 1.623
C 0.181 -0.230 -1.820
H -2.425 0.098 1.501
C -0.579 -0.101 -2.981
H 3.171 -0.345 -3.406
C 2.099 -0.276 -3.267
N 1.374 -0.150 -4.381
H -1.658 -0.022 -2.924
C 0.313 1.784 2.748
C 1.212 -0.604 1.365
C 1.275 -1.916 1.121
H 1.203 2.275 2.349
H 1.896 -0.186 2.092
H 2.003 -2.514 1.656
H 0.959 -2.779 -0.800
H -1.773 2.109 0.024
H -0.347 3.048 0.465

### CC(C)(C)[C@H]1CCC=C[C@H]1[Si](C)(C)C, C13H26Si

Rotational constants (GHz): 0.728, 0.554, 0.405

40
CC(C)(C)[C@H]1CCC=C[C@H]1[Si](C)(C)C C13H26Si
Si 0.476 -0.745 -1.680
C -0.249 0.470 -2.914
H -0.854 -2.686 -2.384
C 0.775 -1.547 2.485
H -0.402 -0.055 -3.860
H 2.434 -2.266 -1.991
C 0.138 0.467 1.118
C -0.697 -2.182 -1.428
H 1.734 -1.769 -3.532
H 2.826 -2.203 1.944
H -0.846 -1.449 1.075
H 3.053 -0.947 -0.060
H 2.776 -0.661 -2.643
H -2.939 1.661 -0.050
H -1.200 0.912 -2.624
C -2.206 0.884 0.174
C -0.974 1.505 0.831
H -0.271 -2.911 -0.737
H 0.806 0.964 1.835
H -1.672 -1.882 -1.046
C 1.072 0.061 -0.050
H -2.201 2.862 1.988
H -1.798 1.385 2.856
C -0.371 -0.800 1.811
H 1.597 0.959 -0.398
H -2.683 0.160 0.834
H 1.024 -1.065 3.435
H -1.966 0.379 -0.759
C -1.410 2.129 2.160
H 0.464 3.073 0.409
C 2.000 -1.580 1.622
H 0.469 -2.565 2.738
C 2.129 -0.865 0.500
H -1.131 -0.560 2.555
C 2.002 -1.424 -2.531
H -0.177 2.300 -1.043
H -0.575 2.641 2.641
H 0.454 1.284 -3.107
H -1.177 3.428 -0.134
C -0.431 2.637 -0.041

### CC(C)(C)[C@H]1CCC=C[C@@H]1[Si](C)(C)C, C13H26Si

Rotational constants (GHz): 0.832, 0.472, 0.394

40
CC(C)(C)[C@H]1CCC=C[C@@H]1[Si](C)(C)C C13H26Si
H 3.136 -2.956 -1.533
H 2.499 -1.649 1.646
H -0.501 -2.684 -2.052
C -0.122 2.744 0.511
C -1.926 1.778 1.923
C -0.118 -2.989 -1.077
C 0.515 0.542 -1.828
H -1.892 -0.985 -0.824
H -0.583 1.383 -3.396
H 1.437 1.043 2.036
C -0.566 1.499 1.283
H 0.858 2.608 0.054
H 1.433 0.590 -2.404
C 0.438 1.259 2.415
C 0.630 -0.021 -0.442
C -0.635 0.206 0.417
H -2.786 0.163 0.138
H -0.824 3.013 -0.275
H -0.959 -3.041 -0.384
C 2.699 -1.958 -1.595
H -2.305 0.896 2.442
H 0.289 -3.997 -1.177
C -1.885 0.045 -0.462
H 3.474 -1.239 -1.322
C 1.711 -2.302 1.268
H -2.221 1.976 -1.396
H -2.667 2.084 1.184
H 1.481 0.482 0.036
C -1.933 0.960 -1.680
H 2.089 -3.326 1.289
H -0.700 -0.601 1.158
H 0.510 2.142 3.051
H 0.126 0.418 3.038
H 0.872 -2.246 1.962
H -1.835 2.584 2.653
H 2.429 -1.779 -2.637
C -0.614 0.982 -2.390
H -2.713 0.613 -2.362
H -0.053 3.587 1.200
Si 1.211 -1.822 -0.471

### CC(C)(C)[C@H]1CCC=C[C@H]1c1ccccc1, C16H22

Rotational constants (GHz): 0.715, 0.472, 0.357

38
CC(C)(C)[C@H]1CCC=C[C@H]1c1ccccc1 C16H22
C -0.815 -1.214 1.095
H 0.768 -2.100 2.258
H -0.983 -0.559 -1.719
C -0.582 0.250 -1.103
H 0.902 -1.727 -2.233
H 3.768 1.930 -0.586
H -0.967 1.647 -2.775
C -1.182 0.078 0.320
H -1.739 -0.588 2.983
C 0.597 -1.187 1.686
H -1.427 3.469 0.923
C -1.592 2.550 -0.994
C -0.966 -2.438 0.191
H 0.081 1.601 1.180
H -0.859 -3.350 0.779
H -0.212 -2.462 -0.592
H 4.800 -0.089 -1.584
C -0.981 1.360 1.128
C 1.527 -0.933 -1.848
C 3.725 -0.014 -1.495
H 1.327 2.118 -0.418
H -2.814 2.425 0.740
H -1.617 -2.327 2.766
C 1.762 1.215 -0.819
H -2.837 -1.415 1.873
C -1.073 1.545 -1.701
C 0.930 0.175 -1.243
H -2.262 -0.004 0.134
H 1.364 -1.124 0.917
H -1.952 -2.456 -0.278
C 2.908 -1.034 -1.969
C -1.812 -1.387 2.247
C -1.750 2.516 0.497
H 3.344 -1.905 -2.437
H -1.317 1.225 2.155
H -1.930 3.439 -1.513
H 0.725 -0.344 2.366
C 3.144 1.116 -0.931

### CC(C)(C)[C@H]1CCC=C[C@@H]1c1ccncc1, C15H21N

Rotational constants (GHz): 0.917, 0.377, 0.315

37
CC(C)(C)[C@H]1CCC=C[C@@H]1c1ccncc1 C15H21N
H -2.202 2.843 -0.876
C 1.227 1.630 1.602
H 2.636 -3.604 2.373
H -0.118 0.856 -3.213
C 1.699 -3.338 1.901
C 0.297 0.713 1.871
C 0.153 -1.671 1.127
C -1.004 1.096 -1.239
N 0.932 -4.356 1.510
H -0.616 2.934 -0.115
H -0.849 -4.868 0.620
H 2.134 -0.226 -0.341
C -2.246 0.255 -1.556
H 1.563 2.289 2.395
H -1.363 -0.230 0.976
H 0.342 2.359 -2.404
C 1.519 0.620 -0.660
C 0.059 0.157 -0.599
H -1.873 1.922 0.587
C -0.476 1.655 -2.560
H -0.084 0.624 2.882
H -2.004 -0.546 -2.257
H 2.918 1.911 0.343
C 1.835 1.804 0.245
H 0.011 -0.759 -1.196
H 2.026 -1.223 2.089
H 1.808 0.836 -1.688
H -3.019 0.878 -2.008
C -0.276 -0.243 0.860
C -0.654 -2.733 0.718
H -1.607 -2.546 0.239
H -2.672 -0.196 -0.660
C 1.359 -1.998 1.738
H 1.487 2.742 -0.198
C -0.229 -4.036 0.929
C -1.439 2.264 -0.352
H -1.273 2.185 -3.084

### CC(C)[C@H]1C=CCC[C@H]1C(F)F, C10H16F2

Rotational constants (GHz): 1.054, 0.833, 0.574

28
CC(C)[C@H]1C=CCC[C@H]1C(F)F C10H16F2
F 2.824 -0.928 0.776
C 0.839 0.854 -0.982
H -0.986 -1.681 -0.441
H 0.228 0.586 -3.031
H 0.586 -0.880 2.037
C -0.061 0.228 -2.043
H -1.033 2.229 0.734
F 1.797 -2.838 1.027
H 1.547 2.846 -0.460
H 1.392 2.555 -2.193
C 1.695 -1.614 0.438
C 0.938 2.359 -1.222
H -0.681 -2.716 0.944
H 0.002 -0.859 -2.060
C -0.936 1.153 0.806
H -1.969 -1.310 2.408
H -1.103 0.502 -1.877
H -2.912 0.964 1.450
C 0.413 0.573 0.481
C -1.991 -1.050 1.345
H 1.145 1.115 1.089
H 1.712 -1.770 -0.641
C 0.473 -0.896 0.948
C -0.801 -1.679 0.633
H -2.923 -1.461 0.954
H -0.047 2.827 -1.222
H 1.848 0.451 -1.103
C -1.995 0.442 1.202